Calculated positions (Å), relaxed molecules. Atoms in no particular order

13
C3H5F3N2
H 0.389 -1.236 1.025
C -0.930 -0.223 -0.341
H -2.473 0.880 0.304
F 1.121 1.233 1.262
F 1.565 1.159 -0.845
C 0.445 -0.702 0.077
H -0.847 -0.995 -2.064
H -1.116 0.954 1.318
N -1.637 0.431 0.639
H 0.843 -1.374 -0.679
F 2.659 -0.087 0.530
C 1.450 0.409 0.250
N -1.468 -0.451 -1.475

Bonds of each atom but hydrogen, with their lengths:
C2: C6 1.515, N9 1.374, N13 1.276
F4: C12 1.346
F5: C12 1.332
C6: H1 1.089, C2 1.515, H10 1.087, C12 1.508
N9: C2 1.374, H3 1.006, H8 1.003
F11: C12 1.336
C12: F4 1.346, F5 1.332, C6 1.508, F11 1.336
N13: C2 1.276, H7 1.014

Double bond: C2=N13

SMILES: N=C(N)CC(F)(F)F

Atoms in the order of the SMILES: N13, C2, N9, C6, C12, F5, F4, F11

---

22
C7H9F3O3
C -0.341 -0.162 0.245
C -3.676 -1.043 1.264
O 1.499 2.035 -1.550
H 1.872 -0.659 -1.330
C 2.560 -0.030 -0.768
C 0.833 0.082 1.094
H 3.429 1.943 -0.982
O -0.416 -0.078 -0.961
O -1.406 -0.501 1.000
H 0.780 1.404 -1.668
H 3.536 -0.519 -0.762
F -3.396 -2.134 1.975
F -3.872 -0.039 2.118
H -2.482 -1.571 -0.417
H 3.090 1.111 -2.500
H 0.626 0.199 2.147
C 2.706 1.309 -1.495
H -2.880 0.156 -0.305
C 2.092 0.141 0.640
F -4.824 -1.260 0.614
H 2.860 0.344 1.378
C -2.595 -0.728 0.261

Bonds of each atom but hydrogen, with their lengths:
C1: C6 1.469, O8 1.211, O9 1.349
C2: F12 1.332, F13 1.333, F20 1.337, C22 1.508
O3: H10 0.964, C17 1.410
C5: H4 1.088, H11 1.092, C17 1.531, C19 1.494
C6: C1 1.469, H16 1.080, C19 1.340
O8: C1 1.211
O9: C1 1.349, C22 1.418
F12: C2 1.332
F13: C2 1.333
C17: O3 1.410, C5 1.531, H7 1.090, H15 1.094
C19: C5 1.494, C6 1.340, H21 1.084
F20: C2 1.337
C22: C2 1.508, O9 1.418, H14 1.088, H18 1.088

Double bonds: C1=O8, C6=C19

SMILES: O=C(/C=C\CCO)OCC(F)(F)F

Atoms in the order of the SMILES: O8, C1, C6, C19, C5, C17, O3, O9, C22, C2, F13, F20, F12

---

17
C6H8ClNO
C 0.474 0.749 -1.124
C -0.329 -2.015 1.022
Cl 0.590 -3.440 1.311
H -0.512 -1.431 1.919
C -1.014 0.416 -1.290
H -1.176 -0.064 -2.257
H 0.757 1.437 -1.923
H 1.070 -0.156 -1.246
H -1.629 1.311 -1.240
H 2.146 -0.055 0.910
C -1.505 -0.529 -0.227
C 0.758 1.368 0.209
H 1.760 1.337 2.064
C 1.595 0.856 1.111
O -2.484 -0.349 0.453
H 0.221 2.282 0.443
N -0.722 -1.718 -0.134

Bonds of each atom but hydrogen, with their lengths:
C1: C5 1.534, H7 1.092, H8 1.090, C12 1.497
C2: Cl3 1.720, H4 1.086, N17 1.257
Cl3: C2 1.720
C5: C1 1.534, H6 1.092, H9 1.087, C11 1.505
C11: C5 1.505, O15 1.206, N17 1.427
C12: C1 1.497, C14 1.333, H16 1.086
C14: H10 1.083, C12 1.333, H13 1.080
O15: C11 1.206
N17: C2 1.257, C11 1.427

Double bonds: C2=N17, C11=O15, C12=C14

SMILES: C=CCCC(=O)/N=C/Cl

Atoms in the order of the SMILES: C14, C12, C1, C5, C11, O15, N17, C2, Cl3